## Reaction enthalpies from bond strengths, calculated (gas phase, 298.15 K, bond dissociation enthalpies in kJ/mol, ±2 kJ/mol)

O=C(Cc1ccc(C(F)(F)F)cc1)NO + BrBr (bromine) -> O=C(CBr)NO + FC(F)(F)c1ccc(Br)cc1; broken C-C in O=C(Cc1ccc(C(F)(F)F)cc1)NO 414, Br-Br in BrBr (bromine) 192; formed C-Br in O=C(CBr)NO 270, C-Br in FC(F)(F)c1ccc(Br)cc1 342; ΔH 606 - 612 = -6 kJ/mol

CC(=O)c1cc([N+](=O)[O-])no1 + CCl (chloromethane) -> Cc1cc([N+](=O)[O-])no1 + CC(=O)Cl (acetyl chloride); broken C-C in CC(=O)c1cc([N+](=O)[O-])no1 432, C-Cl in CCl (chloromethane) 350; formed C-C in Cc1cc([N+](=O)[O-])no1 480, C-Cl in CC(=O)Cl (acetyl chloride) 352; ΔH 782 - 832 = -50 kJ/mol

O=C(O)C(COC(F)(F)F)=NO + F (hydrogen fluoride) -> FCOC(F)(F)F + O=C(O)C=NO; broken C-C in O=C(O)C(COC(F)(F)F)=NO 401, F-H in F (hydrogen fluoride) 570; formed C-F in FCOC(F)(F)F 484, C-H in O=C(O)C=NO 449; ΔH 971 - 933 = 38 kJ/mol